## Bond lengths and angles of COc1ccc(C[P@H][Si](C)(C)C)cc1, calculated (isolated molecules, atoms numbered as in the SMILES, hydrogens last)

bond: length (Å)
C1-O2: 1.413
O2-C3: 1.360
C3:C4: 1.397
C4:C5: 1.382
C5:C6: 1.401
C6-C7: 1.503
C7-P8: 1.875
P8-Si9: 2.255
Si9-C10: 1.871
Si9-C11: 1.870
Si9-C12: 1.868
C6:C13: 1.388
C13:C14: 1.397
C14:C3: 1.390

angle: value (degrees)
C1-O2-C3: 116.8
O2-C3-C4: 115.8
O2-C3-C14: 124.6
C4-C3-C14: 119.6
C3-C4-C5: 120.2
C4-C5-C6: 121.2
C5-C6-C7: 121.0
C5-C6-C13: 117.8
C7-C6-C13: 121.2
C6-C7-P8: 110.4
C7-P8-Si9: 101.7
P8-Si9-C10: 112.5
P8-Si9-C11: 105.8
P8-Si9-C12: 109.0